## Bond lengths and angles (computed, gas phase, atoms numbered as in the SMILES, hydrogens last)

### OC[C@H]1CS[C@H]2C[C@@]12[C@](F)(CO)O[C@]12OCSC[C@@H]1CCCS2

bond: length (Å)
O1-C2: 1.420
C2-C3: 1.523
C3-C4: 1.530
C4-S5: 1.818
S5-C6: 1.789
C6-C7: 1.503
C7-C8: 1.510
C8-C9: 1.512
C9-F10: 1.402
C9-C11: 1.528
C11-O12: 1.408
C9-O13: 1.403
O13-C14: 1.414
C14-O15: 1.413
O15-C16: 1.430
C16-S17: 1.791
S17-C18: 1.805
C18-C19: 1.524
C19-C20: 1.528
C20-C21: 1.523
C21-C22: 1.518
C22-S23: 1.810
C8-C3: 1.535
C19-C14: 1.539
C8-C6: 1.505
S23-C14: 1.822

angle: value (degrees)
O1-C2-C3: 111.6
C2-C3-C4: 111.8
C2-C3-C8: 113.6
C4-C3-C8: 107.5
C3-C4-S5: 106.5
C4-S5-C6: 92.6
S5-C6-C7: 118.3
S5-C6-C8: 110.0
C7-C6-C8: 60.3
C6-C7-C8: 60.0
C7-C8-C9: 120.9
C7-C8-C3: 119.0
C7-C8-C6: 59.8
C9-C8-C3: 114.0

### OC[C@H]1CS[C@H]2C[C@@]12[C@](F)(CO)O[C@@]12OCSC[C@@H]1CCCS2

bond: length (Å)
O1-C2: 1.420
C2-C3: 1.518
C3-C4: 1.531
C4-S5: 1.811
S5-C6: 1.784
C6-C7: 1.502
C7-C8: 1.510
C8-C9: 1.515
C9-F10: 1.397
C9-C11: 1.529
C11-O12: 1.409
C9-O13: 1.401
O13-C14: 1.423
C14-O15: 1.395
O15-C16: 1.415
C16-S17: 1.812
S17-C18: 1.821
C18-C19: 1.522
C19-C20: 1.532
C20-C21: 1.523
C21-C22: 1.518
C22-S23: 1.810
C8-C3: 1.522
C19-C14: 1.535
C8-C6: 1.507
S23-C14: 1.836

angle: value (degrees)
O1-C2-C3: 112.2
C2-C3-C4: 111.4
C2-C3-C8: 113.6
C4-C3-C8: 107.6
C3-C4-S5: 106.8
C4-S5-C6: 91.1
S5-C6-C7: 119.4
S5-C6-C8: 111.3
C7-C6-C8: 60.2
C6-C7-C8: 60.1
C7-C8-C9: 116.8
C7-C8-C3: 117.7
C7-C8-C6: 59.7
C9-C8-C3: 119.7

### O=C(O)[C@H]1CCC(=O)[C@H](C2CC2)C1

bond: length (Å)
O1=C2: 1.204
C2-O3: 1.350
C2-C4: 1.512
C4-C5: 1.533
C5-C6: 1.532
C6-C7: 1.513
C7=O8: 1.211
C7-C9: 1.517
C9-C10: 1.500
C10-C11: 1.503
C11-C12: 1.506
C9-C13: 1.539
C13-C4: 1.525
C12-C10: 1.497

angle: value (degrees)
O1-C2-O3: 122.1
O1-C2-C4: 126.1
O3-C2-C4: 111.8
C2-C4-C5: 111.6
C2-C4-C13: 111.4
C5-C4-C13: 111.1
C4-C5-C6: 111.2
C5-C6-C7: 109.5
C6-C7-O8: 122.2
C6-C7-C9: 114.6
O8-C7-C9: 123.1
C7-C9-C10: 112.6
C7-C9-C13: 108.9
C10-C9-C13: 111.9

### N#CC[C@H](O)[C@H](O)C(F)(F)F

bond: length (Å)
N1#C2: 1.157
C2-C3: 1.462
C3-C4: 1.537
C4-O5: 1.405
C4-C6: 1.537
C6-O7: 1.404
C6-C8: 1.520
C8-F9: 1.340
C8-F10: 1.327
C8-F11: 1.340

angle: value (degrees)
N1-C2-C3: 176.3
C2-C3-C4: 112.3
C3-C4-O5: 110.5
C3-C4-C6: 116.1
O5-C4-C6: 108.1
C4-C6-O7: 112.5
C4-C6-C8: 113.9
O7-C6-C8: 110.9
C6-C8-F9: 111.7
C6-C8-F10: 111.6
C6-C8-F11: 110.6
F9-C8-F10: 107.5
F9-C8-F11: 107.5
F10-C8-F11: 107.9